Conformers (computed, gas phase, atoms numbered as in the SMILES, hydrogens last, ±0.1 kcal/mol)

**C[Si](C)(C)[C@H]1COC[C@@H]2C[C@]21S(N)(=O)=O**

| conformer | shape | ΔE (kcal/mol) |
| --- | --- | --- |
| 1 | C1-Si2-C5-C6 179°; C10-C11-S12-N13 -156°; C11-S12-N13-H33 -81°; hydrogen bond N13-H···O7 2.01 Å | 0.00 |
| 2 | C1-Si2-C5-C6 59°; C10-C11-S12-N13 -163°; C11-S12-N13-H33 78°; hydrogen bond N13-H···O7 2.20 Å | 0.45 |
| 3 | C1-Si2-C5-C6 -61°; C10-C11-S12-N13 77°; C11-S12-N13-H33 136° | 3.16 |

**C[Si](C)(C)[C@H]1COC[C@H]2CNS[C@]2(F)[C@H](B(O)O)C1**

| conformer | shape | ΔE (kcal/mol) |
| --- | --- | --- |
| 1 | C1-Si2-C5-C6 168°; C13-C15-B16-O17 -155°; C15-B16-O17-H39 -176°; C15-B16-O18-H40 -3° | 0.00 |
| 2 | C1-Si2-C5-C6 176°; C13-C15-B16-O17 159°; C15-B16-O17-H39 -3°; C15-B16-O18-H40 -179° | 1.27 |
| 3 | C1-Si2-C5-C6 -72°; C13-C15-B16-O17 -38°; C15-B16-O17-H39 -178°; C15-B16-O18-H40 176° | 2.62 |